## Heats of reaction, calculated (gas phase, 298.15 K, ±0.03 eV)

reaction	reaction enthalpy (eV)	Gibbs energy of reaction (eV)
C#CN1CCC(N)CC1 + chlorine (ClCl) -> C#CN1CCC(N)CC1Cl + hydrogen chloride (Cl)	-1.450	-1.423
C#CN1CCC(N)CC1 + hydrogen ([H][H]) -> C=CN1CCC(N)CC1	-2.017	-1.614
C#CN1CCC(N)CC1 + chlorine (ClCl) -> C#CN1CCC(N)(Cl)CC1 + hydrogen chloride (Cl)	-1.614	-1.572
C#CN1CCC(NC(C)=O)CC1 + water (O) -> C#CN1CCC(N)CC1 + acetic acid (CC(=O)O)	-0.028	-0.054
C#CN1CCC(NC(C)=O)CC1 + chlorine (ClCl) -> C#CN1CCC(NC(C)=O)CC1Cl + hydrogen chloride (Cl)	-1.689	-1.638
C#CN1CCC(NC(C)=O)CC1 + methane (C) -> C#CN1CCC(NC=O)CC1 + ethane (CC)	0.120	0.128
C#CN1CCC(NC(C)=O)CC1 + hydrogen ([H][H]) -> C=CN1CCC(NC(C)=O)CC1	-2.287	-1.864
C#CN1CCC(O)CC1 + chlorine (ClCl) -> C#CN1CCC(O)C(Cl)C1 + hydrogen chloride (Cl)	-1.390	-1.358
C#CN1CCC(O)CC1 + chlorine (ClCl) -> C#CN1CCC(O)CC1Cl + hydrogen chloride (Cl)	-1.444	-1.401
C#CN1CCC(O)CC1 -> C#CN1CC=CCC1 + water (O)	0.483	-0.016
C#CN1CCC(O)CC1 -> C#CN1CCC(=O)CC1 + hydrogen ([H][H])	0.671	0.286
C#CN1CCC(OC(C)=O)CC1 + hydrogen ([H][H]) -> C=CN1CCC(OC(C)=O)CC1	-2.023	-1.620
C#CN1CCC(OC(C)=O)CC1 + methane (C) -> C#CN1CCC(OC=O)CC1 + ethane (CC)	0.434	0.423
C#CN1CCC(OC(C)=O)CC1 + water (O) -> C#CN1CCC(O)CC1 + acetic acid (CC(=O)O)	0.181	0.117
C#CN1CCC(OC(C)=O)CC1 + chlorine (ClCl) -> C#CN1CCC(OC(C)=O)CC1Cl + hydrogen chloride (Cl)	-1.429	-1.399
C#CN1CCC(OC)CC1 + chlorine (ClCl) -> C#CN1CCC(OCCl)CC1 + hydrogen chloride (Cl)	-1.408	-1.367
C#CN1CCC(OC)CC1 + chlorine (ClCl) -> C#CN1CCC(Cl)(OC)CC1 + hydrogen chloride (Cl)	-1.536	-1.478
C#CN1CCC(OC)CC1 + hydrogen ([H][H]) -> C=CN1CCC(OC)CC1	-2.018	-1.616
C#CN1CCC(S(C)(=O)=O)CC1 + chlorine (ClCl) -> C#CN1CCC(Cl)(S(C)(=O)=O)CC1 + hydrogen chloride (Cl)	-1.232	-1.188
C#CN1CCC(S(C)(=O)=O)CC1 + chlorine (ClCl) -> C#CN1CCC(S(C)(=O)=O)C(Cl)C1 + hydrogen chloride (Cl)	-1.200	-1.161
C#CN1CCC(S(C)(=O)=O)CC1 + hydrogen ([H][H]) -> C=CN1CCC(S(C)(=O)=O)CC1	-2.030	-1.627
C#CN1CCC(S)CC1 + chlorine (ClCl) -> C#CN1CCC(S)C(Cl)C1 + hydrogen chloride (Cl)	-1.315	-1.282
C#CN1CCC(S)CC1 + chlorine (ClCl) -> C#CN1CCC(S)CC1Cl + hydrogen chloride (Cl)	-1.230	-1.205
C#CN1CCC(S)CC1 + hydrogen ([H][H]) -> C=CN1CCC(S)CC1	-2.023	-1.620
C#CN1CCC([N+](=O)[O-])CC1 + chlorine (ClCl) -> C#CN1CCC([N+](=O)[O-])CC1Cl + hydrogen chloride (Cl)	-1.418	-1.387
C#CN1CCC([N+](=O)[O-])CC1 + 3 hydrogen ([H][H]) -> C#CN1CCC(N)CC1 + 2 water (O)	-4.504	-4.353
C#CN1CCC([N+](=O)[O-])CC1 + hydrogen ([H][H]) -> C=CN1CCC([N+](=O)[O-])CC1	-2.037	-1.634
C#CN1CCC([N+](=O)[O-])CC1 + chlorine (ClCl) -> C#CN1CCC([N+](=O)[O-])C(Cl)C1 + hydrogen chloride (Cl)	-1.245	-1.218